## Reaction enthalpies from bond strengths, calculated (isolated molecules, 298.15 K, bond dissociation enthalpies in kcal/mol, from a machine-learned potential, ±0.5 kcal/mol)

C[Si](C)(C)c1cn[nH]n1 + C (methane) -> C[Si](C)(C)C + c1cn[nH]n1: ΔH 3.9 kcal/mol
  broken: Si-C in C[Si](C)(C)c1cn[nH]n1 112.2, C-H in C (methane) 104.7
  formed: Si-C in C[Si](C)(C)C 93.0, C-H in c1cn[nH]n1 120.0